## Proton affinities, calculated (gas phase, 298.15 K, machine-learned potential, ±1.7 kJ/mol)

### CCNC(=O)OCF

| ion formed | atom | proton affinity (kJ/mol) |
| --- | --- | --- |
| CCNC(=[OH+])OCF | O | 848 |

### CCP(=O)(O)O

| ion formed | atom | proton affinity (kJ/mol) |
| --- | --- | --- |
| CCP(O)(O)=[OH+] | O | 862 |
| CCP(=O)(O)[OH2+] | O | 724 |

### C=C=CN

| ion formed | atom | proton affinity (kJ/mol) |
| --- | --- | --- |
| C=C=C[NH3+] | N | 878 |

### BCP(C)C

| ion formed | atom | proton affinity (kJ/mol) |
| --- | --- | --- |
| BC[PH+](C)C | P | 957 |